One bond to hydrogen stretched or pressed: calculated positions (Å) and forces (kJ/mol/Å, ±0.9); atoms in the order of the SMILES, hydrogens last

molecule,bond,relaxed length (Å),length (Å),"force on H, away from its neighbour (kJ/mol/Å)",energy above the relaxed shape (kJ/mol)
C#CC[C@H]1CC[C@@H](C=O)CC1,C7–H20,1.097,0.965,591.4,34.2

C#CC[C@H]1CC[C@@H](C=O)CC1:

atom,x (Å),y (Å),z (Å),Fx (kJ/mol/Å),Fy (kJ/mol/Å),Fz (kJ/mol/Å)
C1,0.815,3.278,-2.521,-0.4,0.7,-0.9
C2,1.186,2.477,-1.700,0.1,-0.4,0.1
C3,1.607,1.479,-0.719,0.3,-1.7,-1.3
C4,0.649,0.288,-0.626,-1.2,3.6,2.1
C5,1.206,-0.765,0.325,0.8,-3.2,1.6
C6,0.277,-1.971,0.449,6.1,10.7,-0.6
C7,-1.140,-1.562,0.834,338.7,444.6,40.5
C8,-1.248,-1.118,2.272,11.0,9.7,2.2
O9,-0.370,-1.200,3.097,-2.0,0.6,1.2
C10,-1.690,-0.468,-0.087,6.3,9.0,2.3
C11,-0.741,0.722,-0.171,-0.8,-1.2,-2.3
H12,0.499,3.990,-3.242,0.4,-0.4,0.8
H13,2.606,1.123,-0.981,-0.3,0.4,-0.1
H14,1.688,1.951,0.263,-0.1,0.3,0.8
H15,0.558,-0.152,-1.625,0.3,-0.7,-1.9
H16,1.346,-0.316,1.313,0.3,-0.7,-1.6
H17,2.189,-1.094,-0.019,0.5,0.6,0.3
H18,0.670,-2.668,1.187,0.7,-1.2,1.0
H19,0.236,-2.494,-0.510,-0.8,-0.7,-0.4
H20,-1.727,-2.325,0.773,-357.9,-468.8,-44.3
H21,-2.236,-0.703,2.552,-1.2,-0.5,0.9
H22,-1.833,-0.889,-1.085,0.3,-1.4,-1.0
H23,-2.674,-0.147,0.262,-1.4,0.2,0.3
H24,-0.652,1.194,0.815,-0.2,0.5,0.5
H25,-1.140,1.477,-0.849,0.7,0.2,-0.1